Conformers, computed (isolated molecules, atoms numbered as in the SMILES, hydrogens last, ±0.1 kcal/mol):

C=C(C)CN=C=S:

| conformer | shape | relative energy (kcal/mol) |
| --- | --- | --- |
| 1 | C1-C2-C4-N5 -119°; C2-C4-N5-C6 0° | 0.00 |
| 2 | C1-C2-C4-N5 -2°; C2-C4-N5-C6 54° | 0.09 |
| 3 | C1-C2-C4-N5 0°; C2-C4-N5-C6 180° | 0.45 |
| 4 | C1-C2-C4-N5 -127°; C2-C4-N5-C6 166° | 0.78 |

14
C=C(C)CN=C=S conformer 1, 0.00 kcal/mol
C 1.373 -1.020 -0.813
C 0.492 -0.087 -0.448
C -0.727 0.255 -1.248
C 0.702 0.694 0.820
N -0.372 0.505 1.762
C -1.411 -0.035 1.969
S -2.797 -0.698 2.338
H 1.248 -1.574 -1.733
H 2.236 -1.249 -0.205
H -0.758 -0.317 -2.172
H -1.637 0.043 -0.686
H -0.740 1.318 -1.494
H 0.758 1.762 0.605
H 1.632 0.402 1.305

14
C=C(C)CN=C=S conformer 2, 0.09 kcal/mol
C 0.655 -1.281 0.068
C 0.432 0.004 0.334
C 1.139 0.752 1.424
C -0.557 0.850 -0.425
N -1.216 0.180 -1.497
C -1.862 -0.741 -1.877
S -2.709 -1.924 -2.496
H 1.376 -1.839 0.648
H 0.139 -1.805 -0.723
H 0.428 1.161 2.144
H 1.703 1.592 1.016
H 1.830 0.102 1.955
H -0.043 1.721 -0.836
H -1.315 1.229 0.265

14
C=C(C)CN=C=S conformer 3, 0.45 kcal/mol
C 1.480 -0.008 0.707
C 0.594 0.183 -0.267
C 0.958 0.700 -1.625
C -0.871 -0.105 -0.099
N -1.206 -0.595 1.201
C -2.060 -0.975 1.935
S -3.109 -1.495 2.996
H 2.526 0.210 0.548
H 1.180 -0.384 1.674
H 2.025 0.893 -1.695
H 0.426 1.628 -1.845
H 0.686 -0.017 -2.402
H -1.445 0.807 -0.287
H -1.186 -0.842 -0.842

14
C=C(C)CN=C=S conformer 4, 0.78 kcal/mol
C -1.334 0.816 -1.253
C -0.571 -0.005 -0.533
C -0.002 -1.284 -1.063
C -0.267 0.312 0.904
N 1.151 0.298 1.157
C 2.021 0.596 1.911
S 3.254 0.945 2.835
H -1.718 1.737 -0.836
H -1.594 0.584 -2.276
H -0.334 -2.133 -0.462
H -0.305 -1.448 -2.094
H 1.087 -1.266 -1.017
H -0.723 -0.440 1.553
H -0.666 1.288 1.174

C#CCCC(=O)C(=O)Cc1ccco1:

| conformer | shape | relative energy (kcal/mol) |
| --- | --- | --- |
| 1 | C2-C3-C4-C5 53°; C3-C4-C5-O6 -128°; C4-C5-C7-O8 23°; C5-C7-C9-C10 69°; C7-C9-C10-C11 -108° | 0.00 |
| 2 | C2-C3-C4-C5 -180°; C3-C4-C5-O6 -1°; C4-C5-C7-O8 16°; C5-C7-C9-C10 74°; C7-C9-C10-C11 -96° | 0.20 |
| 3 | C2-C3-C4-C5 180°; C3-C4-C5-O6 -1°; C4-C5-C7-O8 -3°; C5-C7-C9-C10 -178°; C7-C9-C10-C11 -106° | 0.62 |
| 4 | C2-C3-C4-C5 -178°; C3-C4-C5-O6 3°; C4-C5-C7-O8 28°; C5-C7-C9-C10 85°; C7-C9-C10-C11 114° | 1.04 |
| 5 | C2-C3-C4-C5 -70°; C3-C4-C5-O6 -12°; C4-C5-C7-O8 2°; C5-C7-C9-C10 -174°; C7-C9-C10-C11 -107° | 1.05 |

N#CNc1nnc(S(N)(=O)=O)s1:

| conformer | shape | relative energy (kcal/mol) |
| --- | --- | --- |
| 1 | C2-N3-C4-N5 180°; N6-C7-S8-N9 -14°; C7-S8-N9-H14 65° | 0.00 |
| 2 | C2-N3-C4-N5 -177°; N6-C7-S8-N9 68°; C7-S8-N9-H14 115° | 1.58 |
| 3 | C2-N3-C4-N5 0°; N6-C7-S8-N9 0°; C7-S8-N9-H14 65° | 2.66 |

15
N#CNc1nnc(S(N)(=O)=O)s1 conformer 1, 0.00 kcal/mol
N -4.508 -0.411 1.288
C -3.706 -0.809 0.550
N -2.756 -1.242 -0.283
C -1.470 -0.743 -0.271
N -0.573 -1.190 -1.098
N 0.626 -0.558 -0.912
C 0.578 0.323 0.035
S 1.972 1.332 0.473
N 3.229 0.627 -0.250
O 1.763 2.593 -0.143
O 2.129 1.189 1.878
S -0.951 0.485 0.824
H -2.962 -1.962 -0.957
H 3.177 0.647 -1.259
H 3.453 -0.283 0.125

15
N#CNc1nnc(S(N)(=O)=O)s1 conformer 2, 1.58 kcal/mol
N -0.229 3.630 2.885
C 0.376 2.657 2.707
N 1.055 1.533 2.461
C 0.809 0.739 1.359
N 1.451 -0.382 1.196
N 1.073 -1.003 0.041
C 0.175 -0.332 -0.603
S -0.522 -0.853 -2.143
N -1.373 -2.173 -1.743
O -1.447 0.178 -2.478
O 0.554 -1.239 -2.983
S -0.322 1.154 0.129
H 1.735 1.196 3.123
H -2.366 -2.069 -1.879
H -0.970 -3.036 -2.072

15
N#CNc1nnc(S(N)(=O)=O)s1 conformer 3, 2.66 kcal/mol
N 3.197 1.730 -3.237
C 2.177 1.810 -2.694
N 0.984 1.942 -2.091
C 0.549 1.045 -1.138
N 1.253 0.022 -0.767
N 0.599 -0.711 0.188
C -0.556 -0.215 0.492
S -1.627 -0.946 1.705
N -0.827 -2.243 2.226
O -1.705 -0.013 2.773
O -2.779 -1.389 1.003
S -0.987 1.224 -0.362
H 0.413 2.730 -2.338
H 0.030 -2.024 2.715
H -0.720 -2.962 1.525